Electron affinities of radicals, calculated (isolated molecules, 298.15 K, from a machine-learned potential, ±2 kJ/mol)

radical: anion; electron affinity (kJ/mol)
[S]c1ccnc(Cl)n1: [S-]c1ccnc(Cl)n1; 331
[O]C(=O)c1cc(O)nc([N+](=O)[O-])n1: O=C([O-])c1cc(O)nc([N+](=O)[O-])n1; 420
[O]c1cc(C(=O)O)nc([N+](=O)[O-])n1: O=C(O)c1cc([O-])nc([N+](=O)[O-])n1; 471
[O]B(O)Nc1ncc[nH]1: [O-]B(O)Nc1ncc[nH]1; 345
OB(O)NC1=NC=C[N]1: OB(O)Nc1ncc[n-]1; 285
[NH]Cc1cnc(C(N)=O)nc1: [NH-]Cc1cnc(C(N)=O)nc1; 158
[NH]C(=O)c1ncc(CN)cn1: [NH-]C(=O)c1ncc(CN)cn1; 279
CC1=CC(Cc2ccccc2)=N[N]1: Cc1cc(Cc2ccccc2)n[n-]1; 273
COC([CH]C#N)OC: COC([CH-]C#N)OC; 184
CN(C)C=CC=CB([O])O: CN(C)C=CC=CB([O-])O; 290
CS[C](NC(=O)c1ccccc1)C(C)=O: CS[C-](NC(=O)c1ccccc1)C(C)=O; 225
CSC([N]C(=O)c1ccccc1)C(C)=O: CSC([N-]C(=O)c1ccccc1)C(C)=O; 339
[CH2]C(=O)C(NC(=O)c1ccccc1)SC: [CH2-]C(=O)C(NC(=O)c1ccccc1)SC; 251
[C]#CCC(=O)Nc1cccc(CN)c1: [C-]#CCC(=O)Nc1cccc(CN)c1; 360
C#C[CH]C(=O)Nc1cccc(CN)c1: C#C[CH-]C(=O)Nc1cccc(CN)c1; 223
C#CCC(=O)[N]c1cccc(CN)c1: C#CCC(=O)[N-]c1cccc(CN)c1; 285
C#CCC(=O)Nc1cccc(C[NH])c1: C#CCC(=O)Nc1cccc(C[NH-])c1; 119
CC#CC[N]C(=O)CCN: CC#CC[N-]C(=O)CCN; 286
CC#CCNC(=O)[CH]CN: CC#CCNC(=O)[CH-]CN; 164